**Computed deprotonation enthalpies (gas phase, 298.15 K, from a machine-learned potential, ±0.02 eV)**

CC(CC=O)c1ccc(Cl)cc1

{"ion_formed": "CC([CH-]C=O)c1ccc(Cl)cc1", "atom": "C", "deprotonation_enthalpy_ev": 15.361}

C#CCC(=O)CC#N

{"ion_formed": "C#CCC(=O)[CH-]C#N", "atom": "C", "deprotonation_enthalpy_ev": 14.471}
{"ion_formed": "C#C[CH-]C(=O)CC#N", "atom": "C", "deprotonation_enthalpy_ev": 14.567}
{"ion_formed": "[C-]#CCC(=O)CC#N", "atom": "C", "deprotonation_enthalpy_ev": 15.706}

CSCC(C=O)C1CO1

{"ion_formed": "CSC[C-](C=O)C1CO1", "atom": "C", "deprotonation_enthalpy_ev": 15.074}

NCC1CCN(Cl)C1

{"ion_formed": "[NH-]CC1CCN(Cl)C1", "atom": "N", "deprotonation_enthalpy_ev": 16.773}

CC(C)c1c[nH]cn1

{"ion_formed": "CC(C)c1c[n-]cn1", "atom": "N", "deprotonation_enthalpy_ev": 15.145}

CN(C)C1(CSc2ccncn2)C(F)CCC1C(N)=O

{"ion_formed": "CN(C)C1(CSc2ccncn2)C(F)CCC1C([NH-])=O", "atom": "N", "deprotonation_enthalpy_ev": 15.210}
{"ion_formed": "CN(C)C1(CSc2ccncn2)[C-](C(N)=O)CCC1F", "atom": "C", "deprotonation_enthalpy_ev": 15.411}

O=C(O)c1cc(Br)on1

{"ion_formed": "O=C([O-])c1cc(Br)on1", "atom": "O", "deprotonation_enthalpy_ev": 14.318}

C=CC(CC(C=C)c1ccccc1)NC(C)=O

{"ion_formed": "C=CC(CC(C=C)c1ccccc1)[N-]C(C)=O", "atom": "N", "deprotonation_enthalpy_ev": 15.257}
{"ion_formed": "C=CC(CC(C=C)c1ccccc1)NC([CH2-])=O", "atom": "C", "deprotonation_enthalpy_ev": 16.004}